Bond strengths of C=CC(N=C=O)[N+](=O)[O-], computed (isolated molecules, 298.15 K, from a machine-learned potential, ±2 kJ/mol)

{"bond": "C-N", "radicals_formed": "C=C[CH]N=C=O + O=[N+][O-]", "bond_dissociation_enthalpy_kj_per_mol": 171}
{"bond": "C-N", "radicals_formed": "C=C[CH][N+](=O)[O-] + [N]=C=O", "bond_dissociation_enthalpy_kj_per_mol": 314}
{"bond": "C-H", "radicals_formed": "C=C[C](N=C=O)[N+](=O)[O-] + [H] (hydrogen atom)", "bond_dissociation_enthalpy_kj_per_mol": 321}
{"bond": "C-C", "radicals_formed": "[CH]=C (vinyl radical) + O=C=N[CH][N+](=O)[O-]", "bond_dissociation_enthalpy_kj_per_mol": 372}
{"bond": "C-H", "radicals_formed": "C=[C]C(N=C=O)[N+](=O)[O-] + [H] (hydrogen atom)", "bond_dissociation_enthalpy_kj_per_mol": 469}
{"bond": "C-H", "radicals_formed": "[CH]=CC(N=C=O)[N+](=O)[O-] + [H] (hydrogen atom)", "bond_dissociation_enthalpy_kj_per_mol": 471}